Bonds broken and formed, computed (isolated molecules, 298.15 K, bond dissociation enthalpies in kJ/mol, ±2 kJ/mol)

C#CC1C=CCCC1 + Br -> BrC1C=CCCC1 + C#C
Broken: C-C in C#CC1C=CCCC1 453, Br-H in Br 365
Formed: C-Br in BrC1C=CCCC1 238, C-H in C#C 557
ΔH = 818 - 795 = 23 kJ/mol